Calculated acidities (isolated molecules, 298.15 K, from a machine-learned potential, ±2 kJ/mol)

**CC(C)(C)COCCN**

| ion formed | atom | deprotonation enthalpy (kJ/mol) |
| --- | --- | --- |
| CC(C)(C)COCC[NH-] | N | 1644.7 |

**CC(=O)OC(O)Cl**

| ion formed | atom | deprotonation enthalpy (kJ/mol) |
| --- | --- | --- |
| [CH2-]C(=O)OC(O)Cl | C | 1467.2 |

**CC(C)CC(C(=O)NCC(N)=O)C1CC1**

| ion formed | atom | deprotonation enthalpy (kJ/mol) |
| --- | --- | --- |
| CC(C)CC(C(=O)[N-]CC(N)=O)C1CC1 | N | 1438.8 |
| CC(C)CC(C(=O)NCC([NH-])=O)C1CC1 | N | 1471.7 |
| CC(C)C[C-](C(=O)NCC(N)=O)C1CC1 | C | 1509.3 |
| CC(C)CC(C(=O)N[CH-]C(N)=O)C1CC1 | C | 1514.4 |

**O=C(Cc1ccccc1)c1cccc(Br)c1**

| ion formed | atom | deprotonation enthalpy (kJ/mol) |
| --- | --- | --- |
| O=C([CH-]c1ccccc1)c1cccc(Br)c1 | C | 1426.0 |

**O=[N+]([O-])C1CC1Cc1ccccc1**

| ion formed | atom | deprotonation enthalpy (kJ/mol) |
| --- | --- | --- |
| O=[N+]([O-])[C-]1CC1Cc1ccccc1 | C | 1531.8 |

**CC(=O)NCC(=N)OCS(C)(=O)=O**

| ion formed | atom | deprotonation enthalpy (kJ/mol) |
| --- | --- | --- |
| CC(=O)[N-]CC(=N)OCS(C)(=O)=O | N | 1427.5 |
| [CH2-]S(=O)(=O)COC(=N)CNC(C)=O | C | 1480.2 |
| [CH2-]C(=O)NCC(=N)OCS(C)(=O)=O | C | 1499.5 |
| CC(=O)NCC(=N)O[CH-]S(C)(=O)=O | C | 1501.7 |

**COC(=O)C=CCCO**

| ion formed | atom | deprotonation enthalpy (kJ/mol) |
| --- | --- | --- |
| COC(=O)C=CCC[O-] | O | 1541.6 |

**C#CCC(=O)C=CCC(=O)OC**

| ion formed | atom | deprotonation enthalpy (kJ/mol) |
| --- | --- | --- |
| C#CCC(=O)C=C[CH-]C(=O)OC | C | 1399.2 |
| C#C[CH-]C(=O)C=CCC(=O)OC | C | 1438.1 |
| [C-]#CCC(=O)C=CCC(=O)OC | C | 1542.4 |